Computed bond lengths and angles of CC(=O)[C@@H]1CC[C@H](C[C@@H]2Cc3ncnnc32)C1 (isolated molecules, atoms numbered as in the SMILES, hydrogens last):

bond	length (Å)
C1-C2	1.508
C2=O3	1.213
C2-C4	1.517
C4-C5	1.550
C5-C6	1.524
C6-C7	1.529
C7-C8	1.521
C8-C9	1.518
C9-C10	1.586
C10-C11	1.513
C11:N12	1.307
N12:C13	1.363
C13:N14	1.328
N14:N15	1.360
N15:C16	1.308
C7-C17	1.542
C17-C4	1.540
C16-C9	1.520
C16:C11	1.395

angle	value (degrees)
C1-C2-O3	121.6
C1-C2-C4	116.1
O3-C2-C4	122.3
C2-C4-C5	107.6
C2-C4-C17	112.8
C5-C4-C17	104.8
C4-C5-C6	103.4
C5-C6-C7	102.9
C6-C7-C8	114.7
C6-C7-C17	104.1
C8-C7-C17	112.7
C7-C8-C9	112.8
C8-C9-C10	116.2
C8-C9-C16	115.8